**Effects of one substituent, computed (gas phase, 298.15 K, ±2 kJ/mol)**

Bond dissociation enthalpy:

| substituent | molecule | product | bond dissociation enthalpy (kJ/mol) |
| --- | --- | --- | --- |
| dimethylamino | CSc1cccc(C(=O)CN(C)C)c1 | CSc1c[c]cc(C(=O)CN(C)C)c1 + [H] | 471 |
| carbamoyl | CSc1cccc(C(=O)CC(N)=O)c1 | CSc1c[c]cc(C(=O)CC(N)=O)c1 + [H] | 472 |
| isopropyl | CSc1cccc(C(=O)CC(C)C)c1 | CSc1c[c]cc(C(=O)CC(C)C)c1 + [H] | 472 |
| cyclopropyl | CSc1cccc(C(=O)CC2CC2)c1 | CSc1c[c]cc(C(=O)CC2CC2)c1 + [H] | 472 |
| mercapto | CSc1cccc(C(=O)CS)c1 | CSc1c[c]cc(C(=O)CS)c1 + [H] | 472 |
| fluoro | CSc1cccc(C(=O)CF)c1 | CSc1c[c]cc(C(=O)CF)c1 + [H] | 473 |
| nitro | CSc1cccc(C(=O)C[N+](=O)[O-])c1 | CSc1c[c]cc(C(=O)C[N+](=O)[O-])c1 + [H] | 473 |
| carboxy | CSc1cccc(C(=O)CC(=O)O)c1 | CSc1c[c]cc(C(=O)CC(=O)O)c1 + [H] | 473 |

| substituent | molecule | product | bond dissociation enthalpy (kJ/mol) |
| --- | --- | --- | --- |
| 4-cyanophenyl | COc1cccc(Cc2ccc(C#N)cc2)c1 | COc1cccc([CH]c2ccc(C#N)cc2)c1 + [H] | 348 |
| fluoro | COc1cccc(CF)c1 | COc1cccc([CH]F)c1 + [H] | 364 |
| 2-hydroxyethyl | COc1cccc(CCCO)c1 | COc1cccc([CH]CCO)c1 + [H] | 366 |
| 2-oxopropyl | COc1cccc(CCC(C)=O)c1 | COc1cccc([CH]CC(C)=O)c1 + [H] | 367 |
| ethyl | CCCc1cccc(OC)c1 | CC[CH]c1cccc(OC)c1 + [H] | 368 |
| allyl | C=CCCc1cccc(OC)c1 | C=CC[CH]c1cccc(OC)c1 + [H] | 368 |
| propargyl | C#CCCc1cccc(OC)c1 | C#CC[CH]c1cccc(OC)c1 + [H] | 372 |
| H | COc1cccc(C)c1 | [CH2]c1cccc(OC)c1 + [H] | 374 |

Deprotonation enthalpy:

| substituent | molecule | product | deprotonation enthalpy (kJ/mol) |
| --- | --- | --- | --- |
| hydroxymethyl | OCCNCO | OCC[N-]CO | 1548 |
| formyl | O=CCNCO | O=CC[N-]CO | 1555 |
| phenyl | OCNCc1ccccc1 | OC[N-]Cc1ccccc1 | 1566 |
| methoxy | COCNCO | COC[N-]CO | 1567 |
| methoxycarbonyl | COC(=O)CNCO | COC(=O)C[N-]CO | 1569 |
| benzyl | OCNCCc1ccccc1 | OC[N-]CCc1ccccc1 | 1574 |
| aminomethyl | NCCNCO | NCC[N-]CO | 1581 |
| cyclopropyl | OCNCC1CC1 | OC[N-]CC1CC1 | 1584 |